**Calculated conformers of CCCC(C)(C)[C@]1(F)[C@@H](O)O[C@H](OC(=O)c2cnnnc2)[C@@H]1C (gas phase, atoms numbered as in the SMILES, hydrogens last, from a machine-learned potential, ±0.004 eV)**

conformer,shape,relative energy (eV)
1,C1-C2-C3-C4 175°; C2-C3-C4-C5 44°; C3-C4-C7-F8 162°; C7-C9-O10-H38 49°; O11-C12-O13-C14 165°,0.000
2,C1-C2-C3-C4 176°; C2-C3-C4-C5 52°; C3-C4-C7-F8 44°; C7-C9-O10-H38 48°; O11-C12-O13-C14 167°,0.025
3,C1-C2-C3-C4 177°; C2-C3-C4-C5 52°; C3-C4-C7-F8 44°; C7-C9-O10-H38 50°; O11-C12-O13-C14 84°,0.039
4,C1-C2-C3-C4 70°; C2-C3-C4-C5 166°; C3-C4-C7-F8 -67°; C7-C9-O10-H38 38°; O11-C12-O13-C14 140°,0.106
5,C1-C2-C3-C4 100°; C2-C3-C4-C5 -51°; C3-C4-C7-F8 47°; C7-C9-O10-H38 48°; O11-C12-O13-C14 165°,0.130